**Reaction enthalpies from bond strengths (computed, isolated molecules, 298.15 K, bond dissociation enthalpies in kcal/mol, from a machine-learned potential, ±0.4 kcal/mol)**

CN=CCCN + methane, C -> CCCC=NC + ammonia, N
Broken: C-N in CN=CCCN 87.6, C-H in methane, C 104.7
Formed: C-C in CCCC=NC 89.9, N-H in ammonia, N 107.2
ΔH = 192.3 - 197.1 = -4.8 kcal/mol

CN=CCN(C)C + methane, C -> CN=CC(C)N(C)C + hydrogen, [H][H]
Broken: C-H in CN=CCN(C)C 79.0, C-H in methane, C 104.7
Formed: C-C in CN=CC(C)N(C)C 68.2, H-H in hydrogen, [H][H] 104.1
ΔH = 183.7 - 172.3 = 11.4 kcal/mol